## Effects of one substituent, calculated (isolated molecules, 298.15 K, ±2 kJ/mol)

### Deprotonation enthalpy

| substituent | molecule | product | deprotonation enthalpy (kJ/mol) |
| --- | --- | --- | --- |
| carboxymethyl | O=C(O)CCC(C(=O)O)c1ccc([N+](=O)[O-])cc1 | O=C(O)CCC(C(=O)[O-])c1ccc([N+](=O)[O-])cc1 | 1324.2 |
| difluoromethyl | O=C(O)C(CC(F)F)c1ccc([N+](=O)[O-])cc1 | O=C([O-])C(CC(F)F)c1ccc([N+](=O)[O-])cc1 | 1358.9 |
| ethynyl | C#CCC(C(=O)O)c1ccc([N+](=O)[O-])cc1 | C#CCC(C(=O)[O-])c1ccc([N+](=O)[O-])cc1 | 1373.0 |
| allyl | C=CCCC(C(=O)O)c1ccc([N+](=O)[O-])cc1 | C=CCCC(C(=O)[O-])c1ccc([N+](=O)[O-])cc1 | 1383.0 |
| cyclopropyl | O=C(O)C(CC1CC1)c1ccc([N+](=O)[O-])cc1 | O=C([O-])C(CC1CC1)c1ccc([N+](=O)[O-])cc1 | 1384.8 |
| H | CC(C(=O)O)c1ccc([N+](=O)[O-])cc1 | CC(C(=O)[O-])c1ccc([N+](=O)[O-])cc1 | 1389.7 |

| substituent | molecule | product | deprotonation enthalpy (kJ/mol) |
| --- | --- | --- | --- |
| nitro | C=Cc1ccc([N+](=O)[O-])[nH]1 | C=Cc1ccc([N+](=O)[O-])[n-]1 | 1392.2 |
| formyl | C=Cc1ccc(C=O)[nH]1 | C=Cc1ccc(C=O)[n-]1 | 1425.3 |
| fluoro | C=Cc1ccc(F)[nH]1 | C=Cc1ccc(F)[n-]1 | 1432.8 |
| acetyl | C=Cc1ccc(C(C)=O)[nH]1 | C=Cc1ccc(C(C)=O)[n-]1 | 1433.5 |
| ethynyl | C#Cc1ccc(C=C)[nH]1 | C#Cc1ccc(C=C)[n-]1 | 1446.4 |
| vinyl | C=Cc1ccc(C=C)[nH]1 | C=Cc1ccc(C=C)[n-]1 | 1459.0 |
| benzyl | C=Cc1ccc(Cc2ccccc2)[nH]1 | C=Cc1ccc(Cc2ccccc2)[n-]1 | 1463.2 |
| dimethylamino | C=Cc1ccc(N(C)C)[nH]1 | C=Cc1ccc(N(C)C)[n-]1 | 1465.3 |

### Proton affinity

| substituent | molecule | product | proton affinity (kJ/mol) |
| --- | --- | --- | --- |
| formyl | O=Cc1ncc(C(F)(F)F)cn1 | O=Cc1ncc(C(F)(F)F)c[nH+]1 | 855.5 |
| hydroxy | Oc1ncc(C(F)(F)F)cn1 | Oc1ncc(C(F)(F)F)c[nH+]1 | 861.2 |
| methyl | Cc1ncc(C(F)(F)F)cn1 | Cc1ncc(C(F)(F)F)c[nH+]1 | 873.9 |
| amino | Nc1ncc(C(F)(F)F)cn1 | Nc1ncc(C(F)(F)F)c[nH+]1 | 879.3 |
| cyclopropyl | FC(F)(F)c1cnc(C2CC2)nc1 | FC(F)(F)c1cnc(C2CC2)[nH+]c1 | 879.5 |
| methylthio | CSc1ncc(C(F)(F)F)cn1 | CSc1ncc(C(F)(F)F)c[nH+]1 | 879.7 |
| acetyl | CC(=O)c1ncc(C(F)(F)F)cn1 | CC(=O)c1ncc(C(F)(F)F)c[nH+]1 | 880.2 |
| benzyl | FC(F)(F)c1cnc(Cc2ccccc2)nc1 | FC(F)(F)c1cnc(Cc2ccccc2)[nH+]c1 | 903.6 |